Geometry and vibrations (calculated, isolated molecules, Å, at the energy minimum)

CC(C)(C)/C=C\c1cccc(CF)c1, C13H17F:

Harmonic vibrations (cm^-1): 7, 19, 24, 77, 133, 140, 208, 237, 261, 275, 284, 301, 318, 354, 369, 387, 411, 452, 509, 518, 573, 625, 688, 715, 734, 753, 804, 833, 901, 917, 936, 945, 950, 959, 964, 998, 1001, 1016, 1018, 1042, 1052, 1061, 1114, 1174, 1187, 1225, 1245, 1252, 1262, 1285, 1314, 1334, 1342, 1396, 1402, 1408, 1419, 1439, 1472, 1485, 1490, 1492, 1508, 1512, 1518, 1524, 1526, 1633, 1654, 1699, 3024, 3026, 3035, 3062, 3100, 3102, 3105, 3109, 3111, 3116, 3118, 3137, 3141, 3168, 3178, 3185, 3202
Zero-point energy: 699.8 kJ/mol
Entropy at 298.15 K (vibrations below 60 cm^-1 counted as 60): 497.0 J/(mol K)
Rotational constants (GHz): 1.489, 0.326, 0.308

31
C13H17F
C 0.81 0.20 1.60
C -0.06 -0.99 2.02
C -0.58 -0.72 3.44
C 0.79 -2.26 2.04
C -1.26 -1.22 1.14
C -1.51 -0.88 -0.13
C -0.61 -0.20 -1.09
C 0.50 -0.86 -1.63
C 1.33 -0.22 -2.55
C 1.06 1.09 -2.93
C -0.05 1.75 -2.42
C -0.36 3.15 -2.86
F -0.86 3.15 -4.16
C -0.88 1.10 -1.52
H 1.56 0.39 2.38
H 1.33 0.03 0.67
H 0.20 1.10 1.49
H 0.25 -0.59 4.13
H -1.19 0.18 3.46
H -1.19 -1.55 3.79
H 1.20 -2.47 1.05
H 1.63 -2.14 2.74
H 0.20 -3.12 2.36
H -2.06 -1.76 1.64
H -2.48 -1.15 -0.53
H 0.70 -1.87 -1.33
H 2.18 -0.74 -2.95
H 1.71 1.59 -3.64
H -1.12 3.61 -2.22
H 0.53 3.77 -2.87
H -1.75 1.62 -1.12

CC(C)(C)c1cccc(/C=C\C(F)(F)F)c1, C13H15F3:

Harmonic vibrations (cm^-1): 24, 46, 57, 61, 124, 138, 181, 231, 242, 275, 284, 312, 326, 330, 338, 353, 387, 432, 459, 493, 495, 535, 552, 563, 596, 647, 697, 717, 751, 761, 814, 817, 861, 926, 934, 946, 948, 958, 964, 995, 999, 1017, 1048, 1055, 1117, 1142, 1161, 1170, 1196, 1212, 1245, 1246, 1250, 1306, 1312, 1333, 1355, 1401, 1403, 1431, 1452, 1464, 1488, 1490, 1496, 1511, 1514, 1523, 1528, 1627, 1653, 1704, 3028, 3030, 3034, 3103, 3105, 3109, 3112, 3114, 3119, 3153, 3176, 3194, 3208, 3211, 3214
Zero-point energy: 659.9 kJ/mol
Entropy at 298.15 K (vibrations below 60 cm^-1 counted as 60): 517.7 J/(mol K)
Rotational constants (GHz): 0.800, 0.359, 0.280

31
C13H15F3
C 1.15 -0.81 2.91
C 0.43 0.03 1.87
C 0.87 1.49 2.04
C -1.08 -0.07 2.13
C 0.73 -0.42 0.45
C 1.64 -1.44 0.16
C 1.90 -1.81 -1.16
C 1.25 -1.17 -2.21
C 0.32 -0.17 -1.94
C -0.35 0.48 -3.08
C -1.60 0.96 -3.18
C -2.69 0.88 -2.16
F -2.63 1.89 -1.27
F -2.69 -0.25 -1.46
F -3.88 0.98 -2.77
C 0.08 0.20 -0.62
H 0.88 -0.47 3.91
H 0.88 -1.87 2.84
H 2.24 -0.73 2.82
H 1.94 1.59 1.85
H 0.66 1.84 3.05
H 0.35 2.15 1.34
H -1.65 0.55 1.45
H -1.30 0.26 3.15
H -1.42 -1.10 2.02
H 2.16 -1.95 0.95
H 2.62 -2.59 -1.37
H 1.46 -1.45 -3.23
H 0.26 0.57 -3.97
H -1.91 1.43 -4.10
H -0.60 1.01 -0.42

CC(C)(C)c1cccc(/C=C/C2CCC2)c1, C16H22:

Harmonic vibrations (cm^-1): 12, 37, 54, 65, 97, 127, 140, 221, 231, 246, 252, 274, 300, 321, 335, 349, 352, 375, 388, 460, 477, 510, 535, 580, 626, 658, 710, 712, 781, 801, 803, 841, 854, 908, 912, 924, 938, 946, 946, 951, 956, 961, 988, 993, 994, 1015, 1038, 1048, 1054, 1107, 1114, 1137, 1181, 1193, 1203, 1229, 1236, 1246, 1246, 1255, 1257, 1266, 1283, 1295, 1316, 1319, 1333, 1355, 1396, 1399, 1401, 1429, 1469, 1481, 1487, 1490, 1491, 1493, 1507, 1513, 1516, 1522, 1528, 1626, 1650, 1702, 3028, 3029, 3033, 3052, 3054, 3060, 3069, 3103, 3104, 3109, 3110, 3115, 3116, 3119, 3119, 3128, 3134, 3136, 3172, 3182, 3199, 3211
Zero-point energy: 886.2 kJ/mol
Entropy at 298.15 K (vibrations below 60 cm^-1 counted as 60): 533.9 J/(mol K)
Rotational constants (GHz): 0.974, 0.222, 0.194

38
C16H22
C -1.52 2.01 -1.81
C -0.19 2.73 -1.62
C -0.47 4.07 -0.91
C 0.42 3.00 -3.00
C 0.79 1.92 -0.78
C 2.07 2.44 -0.52
C 2.99 1.73 0.24
C 2.66 0.48 0.75
C 1.40 -0.07 0.51
C 1.08 -1.38 1.07
C -0.12 -1.99 1.07
C -0.37 -3.32 1.68
C -1.07 -4.41 0.82
C -1.82 -4.87 2.09
C -1.53 -3.48 2.69
C 0.48 0.67 -0.26
H -2.18 2.63 -2.41
H -1.39 1.06 -2.33
H -2.02 1.82 -0.86
H -1.16 4.67 -1.51
H 0.45 4.64 -0.78
H -0.91 3.90 0.07
H 1.34 3.57 -2.92
H 0.63 2.07 -3.52
H -0.28 3.58 -3.61
H 2.34 3.41 -0.90
H 3.97 2.15 0.43
H 3.37 -0.07 1.34
H 1.91 -1.89 1.55
H -0.98 -1.50 0.62
H 0.55 -3.73 2.10
H -1.75 -3.95 0.10
H -0.44 -5.13 0.30
H -1.27 -5.65 2.61
H -2.86 -5.18 1.98
H -2.33 -2.78 2.45
H -1.29 -3.41 3.75
H -0.49 0.24 -0.46

CC(C)(C)c1cccc(/C=C\C2CCC2)c1, C16H22:

Harmonic vibrations (cm^-1): 26, 46, 52, 74, 128, 129, 146, 211, 233, 235, 274, 300, 320, 325, 333, 346, 360, 388, 432, 461, 508, 520, 538, 592, 624, 691, 703, 722, 755, 789, 795, 816, 841, 909, 922, 926, 936, 939, 946, 956, 960, 963, 989, 993, 996, 1016, 1041, 1048, 1054, 1105, 1114, 1139, 1141, 1193, 1203, 1220, 1237, 1245, 1246, 1255, 1265, 1269, 1278, 1289, 1304, 1329, 1343, 1350, 1399, 1401, 1429, 1448, 1459, 1481, 1487, 1490, 1491, 1495, 1509, 1512, 1515, 1522, 1527, 1625, 1651, 1686, 3026, 3028, 3033, 3050, 3054, 3067, 3069, 3102, 3103, 3106, 3109, 3110, 3112, 3114, 3117, 3126, 3132, 3153, 3174, 3191, 3192, 3212
Zero-point energy: 887.3 kJ/mol
Entropy at 298.15 K (vibrations below 60 cm^-1 counted as 60): 525.6 J/(mol K)
Rotational constants (GHz): 0.725, 0.357, 0.267

38
C16H22
C 0.68 3.63 -1.22
C 0.76 2.11 -1.04
C 1.41 1.51 -2.29
C 1.63 1.82 0.18
C -0.62 1.49 -0.84
C -1.80 2.23 -0.85
C -3.04 1.60 -0.68
C -3.11 0.24 -0.47
C -1.94 -0.53 -0.42
C -2.03 -1.98 -0.18
C -1.19 -2.72 0.56
C -0.01 -2.25 1.33
C 0.33 -2.98 2.66
C 1.83 -2.81 2.32
C 1.41 -2.63 0.84
C -0.72 0.11 -0.63
H 0.23 4.11 -0.36
H 1.68 4.03 -1.35
H 0.10 3.90 -2.11
H 0.80 1.70 -3.17
H 1.54 0.43 -2.19
H 2.39 1.95 -2.45
H 2.62 2.25 0.05
H 1.19 2.25 1.09
H 1.75 0.75 0.34
H -1.78 3.30 -1.01
H -3.94 2.20 -0.70
H -4.07 -0.24 -0.33
H -2.88 -2.47 -0.63
H -1.40 -3.78 0.63
H -0.06 -1.18 1.51
H 0.03 -4.03 2.60
H -0.05 -2.55 3.58
H 2.22 -1.88 2.73
H 2.50 -3.62 2.57
H 1.95 -1.90 0.24
H 1.40 -3.58 0.32
H 0.18 -0.49 -0.65

CC(C)(C)c1cccc(/C=C/O)c1, C12H16O:

Harmonic vibrations (cm^-1): 35, 62, 98, 122, 147, 229, 233, 275, 289, 295, 322, 336, 350, 373, 388, 420, 443, 475, 483, 536, 625, 643, 714, 719, 800, 837, 843, 906, 919, 946, 952, 956, 960, 962, 991, 1015, 1048, 1054, 1107, 1129, 1142, 1191, 1215, 1245, 1246, 1260, 1317, 1321, 1339, 1354, 1400, 1401, 1411, 1430, 1466, 1487, 1490, 1493, 1507, 1513, 1523, 1528, 1627, 1650, 1710, 3028, 3028, 3033, 3103, 3103, 3108, 3109, 3115, 3118, 3137, 3173, 3184, 3199, 3205, 3218, 3821
Zero-point energy: 657.9 kJ/mol
Entropy at 298.15 K (vibrations below 60 cm^-1 counted as 60): 471.4 J/(mol K)
Rotational constants (GHz): 1.293, 0.454, 0.364

29
C12H16O
C 2.32 0.21 0.73
C 1.02 0.66 1.40
C 1.06 2.18 1.56
C 0.94 -0.00 2.78
C -0.21 0.27 0.58
C -1.48 0.59 1.07
C -2.62 0.25 0.36
C -2.52 -0.42 -0.86
C -1.26 -0.74 -1.38
C -1.18 -1.42 -2.67
C -0.09 -1.46 -3.45
O -0.00 -2.09 -4.65
C -0.12 -0.40 -0.63
H 2.45 0.67 -0.25
H 2.37 -0.87 0.62
H 3.16 0.52 1.35
H 0.17 2.55 2.06
H 1.13 2.67 0.59
H 1.93 2.47 2.16
H 1.82 0.27 3.37
H 0.06 0.32 3.32
H 0.91 -1.09 2.69
H -1.59 1.11 2.01
H -3.60 0.49 0.75
H -3.41 -0.68 -1.41
H -2.09 -1.89 -3.03
H 0.84 -0.98 -3.19
H -0.84 -2.51 -4.85
H 0.85 -0.68 -1.02

CC(C)(C)c1cccc(/C=C\O)c1, C12H16O:

Harmonic vibrations (cm^-1): 39, 63, 88, 129, 170, 225, 240, 275, 294, 321, 325, 333, 351, 386, 427, 462, 479, 496, 538, 565, 631, 692, 723, 751, 752, 813, 842, 921, 934, 940, 948, 954, 956, 963, 996, 1016, 1048, 1054, 1063, 1113, 1140, 1194, 1224, 1227, 1245, 1246, 1302, 1323, 1345, 1370, 1400, 1401, 1430, 1440, 1455, 1488, 1491, 1496, 1510, 1513, 1523, 1528, 1626, 1648, 1698, 3028, 3029, 3033, 3104, 3104, 3110, 3111, 3113, 3116, 3164, 3178, 3189, 3194, 3214, 3221, 3767
Zero-point energy: 659.5 kJ/mol
Entropy at 298.15 K (vibrations below 60 cm^-1 counted as 60): 465.4 J/(mol K)
Rotational constants (GHz): 1.192, 0.561, 0.430

29
C12H16O
C -2.08 -1.23 -0.82
C -0.60 -1.53 -0.55
C 0.18 -1.47 -1.86
C -0.50 -2.95 0.00
C -0.04 -0.50 0.43
C 0.42 -0.83 1.70
C 0.89 0.15 2.57
C 0.92 1.48 2.18
C 0.48 1.85 0.90
C 0.53 3.25 0.47
C 0.93 3.68 -0.73
O 1.37 2.91 -1.76
C -0.01 0.85 0.06
H -2.49 -1.96 -1.52
H -2.66 -1.27 0.10
H -2.21 -0.23 -1.25
H -0.22 -2.20 -2.57
H 1.24 -1.69 -1.70
H 0.11 -0.49 -2.33
H 0.54 -3.23 0.20
H -0.89 -3.65 -0.74
H -1.07 -3.08 0.92
H 0.41 -1.86 2.03
H 1.23 -0.12 3.55
H 1.29 2.24 2.85
H 0.28 4.02 1.20
H 0.96 4.73 -0.99
H 1.42 1.99 -1.45
H -0.42 1.14 -0.90